**Calculated reaction thermochemistry (isolated molecules, 298.15 K, machine-learned potential, ±0.7 kcal/mol)**

{"reaction": "O=CCOC(=O)C(O)C1CC1 + O -> O=C(OCC(O)O)C(O)C1CC1", "type": "hydration of the carbonyl group", "delta_h_kcal_per_mol": -9.8}
{"reaction": "O=CCOC(=O)C(O)C1CC1 -> O=CCOC(=O)C=C1CC1 + O", "type": "loss of water", "delta_h_kcal_per_mol": 19.0}